## Tautomers (calculated, gas phase, 298.15 K, ±0.7 kcal/mol)

| tautomer A | tautomer B | ΔH (A to B) (kcal/mol) | ΔG (A to B) (kcal/mol) | B at equilibrium (%) |
| --- | --- | --- | --- | --- |
| C=C(O)Oc1cccc(C(=O)OCSC)c1 | CSCOC(=O)c1cccc(OC(C)=O)c1 | -25.7 | -26.1 | >99 |